## Computed enthalpies of isomers of C20H24N2O2 (gas phase, 298.15 K, machine-learned potential, ±0.3 kcal/mol)

| isomer | relative enthalpy (kcal/mol) |
| --- | --- |
| NC(=O)/C(=N\O)[C@@]12CCC[C@@H]1CCCC[C@@H]2C#Cc1ccccc1 | 0.0 |
| NC(=O)/C(=N/O)[C@@]12CCC[C@@H]1CCCC[C@@H]2C#Cc1ccccc1 | 1.5 |
| NC(=O)/C(=N/O)[C@@]12CCC[C@H]1CCCC[C@@H]2C#Cc1ccccc1 | 4.2 |
| NC(=O)/C(=N/O)[C@@]12CCC[C@H]1CCCC[C@H]2C#Cc1ccccc1 | 7.0 |